# Isomers (calculated, isolated molecules, 298.15 K)

## C5H6F2O2 (±0.018 eV)

isomer	ΔH relative to the lowest isomer listed (eV)
COC(=O)/C=C/C(F)F	0.429
O=C(O)C/C=C/C(F)F	0.000
CC(=O)O/C=C/C(F)F	0.285
CC(=O)C(=O)CC(F)F	0.212

## C4H5F3N2O2 (±0.009 eV)

isomer	ΔH relative to the lowest isomer listed (eV)
O=[N+]([O-])C/C=N/CC(F)(F)F	0.000
O=[N+]([O-])C/C=N\CC(F)(F)F	0.181

## C8H16O (±0.008 eV)

isomer	ΔH relative to the lowest isomer listed (eV)
CC/C=C\OCC(C)C	0.040
CC/C=C/OCC(C)C	0.000

## C12H20N2O3 (±0.012 eV)

isomer	ΔH relative to the lowest isomer listed (eV)
O=C(O[C@@H]1CNOC1)[C@@H]1C[C@H]2CCCN[C@H]2C1	0.037
O=C(O[C@@H]1CNOC1)[C@@H]1C[C@@H]2CCCN[C@@H]2C1	0.000
O=C(O[C@@H]1CNOC1)[C@@H]1C[C@H]2CCCN[C@@H]2C1	0.093
O=C(O[C@@H]1CNOC1)[C@@H]1C[C@@H]2CCCN[C@H]2C1	0.076

## C6H12NOPS (±0.02 eV)

isomer	ΔH relative to the lowest isomer listed (eV)
CP(C)[C@@H](C#N)C[S@](C)=O	0.474
CS[C@@H]1C(=O)N[C@@H]1P(C)C	0.000

## C8H12ClN (±0.009 eV)

isomer	ΔH relative to the lowest isomer listed (eV)
C=C(Cl)[C@@]12C[C@H]1CCCN2	1.465
C=C(Cl)[C@@]12C[C@@H]1CCCN2	0.000

## C15H17ClS (±0.012 eV)

isomer	ΔH relative to the lowest isomer listed (eV)
C=C[C@@H](S/C=C/c1ccc(Cl)cc1)C1CCC1	0.000
C=C[C@@H](S/C=C\c1ccc(Cl)cc1)C1CCC1	0.008

## C14H21F2N (±0.03 eV)

isomer	ΔH relative to the lowest isomer listed (eV)
FC(F)[C@@H]1CCCC[C@H]1CCCc1cc[nH]c1	0.000
N#C[C@@H]1CCC[C@]2(C(F)F)CCCCCC[C@@H]12	0.150